Calculated forces (±0.2 kcal/mol/Å), one bond to hydrogen stretched or pressed. Atoms in the order of the SMILES, hydrogens last

molecule,bond,relaxed length (Å),length (Å),"force on H, away from its neighbour (kcal/mol/Å)",energy above the relaxed shape (kcal/mol)
C/N=C(\Cc1ccc(C)cc1)C(=O)OC,C4–H19,1.091,1.003,84.5,3.4